# Conformers (computed, gas phase, atoms numbered as in the SMILES, hydrogens last, ±0.4 kJ/mol)

## O/C=C/Oc1ccccc1

conformer: shape, energy above the lowest (kJ/mol)
1: H11-O1-C2-C3 -1°; C2-C3-O4-C5 129°; C3-O4-C5-C6 -18°, 0.0
2: H11-O1-C2-C3 172°; C2-C3-O4-C5 133°; C3-O4-C5-C6 -17°, 2.1
3: H11-O1-C2-C3 -1°; C2-C3-O4-C5 -1°; C3-O4-C5-C6 93°, 9.5
4: H11-O1-C2-C3 156°; C2-C3-O4-C5 2°; C3-O4-C5-C6 -93°, 10.9

## O/C=C/[SiH3]

1: H5-O1-C2-C3 0°, 0.0
2: H5-O1-C2-C3 180°, 5.4